# Conformers (computed, gas phase, atoms numbered as in the SMILES, hydrogens last, machine-learned potential, ±0.1 kcal/mol)

## O=C(O)[C@@H]1C[C@H]1/C=C\c1ccc(F)cc1

conformer: shape | ΔE (kcal/mol)
1: O1-C2-O3-H16 0°; O1-C2-C4-C5 41°; C5-C6-C7-C8 126°; C7-C8-C9-C10 32° | 0.00
2: O1-C2-O3-H16 0°; O1-C2-C4-C5 40°; C5-C6-C7-C8 122°; C7-C8-C9-C10 35° | 0.02
3: O1-C2-O3-H16 0°; O1-C2-C4-C5 32°; C5-C6-C7-C8 -47°; C7-C8-C9-C10 147° | 0.47
4: O1-C2-O3-H16 1°; O1-C2-C4-C5 -146°; C5-C6-C7-C8 118°; C7-C8-C9-C10 34° | 1.38

## CSC(=O)CC(C)C

1: C1-S2-C3-O4 -1°; S2-C3-C5-C6 129°; C3-C5-C6-C7 172° | 0.00
2: C1-S2-C3-O4 -1°; S2-C3-C5-C6 124°; C3-C5-C6-C7 172° | 0.02
3: C1-S2-C3-O4 2°; S2-C3-C5-C6 86°; C3-C5-C6-C7 -174° | 0.52
4: C1-S2-C3-O4 1°; S2-C3-C5-C6 110°; C3-C5-C6-C7 -58° | 1.13

## NC(=O)[C@@H]1C[C@@H]1/C=C/Cc1ccccc1

1: H16-N1-C2-O3 169°; N1-C2-C4-C5 -163°; C5-C6-C7-C8 154°; C7-C8-C9-C10 -114°; C8-C9-C10-C11 -114° | 0.00
2: H16-N1-C2-O3 9°; N1-C2-C4-C5 -162°; C5-C6-C7-C8 146°; C7-C8-C9-C10 116°; C8-C9-C10-C11 -68° | 0.22
3: H16-N1-C2-O3 -160°; N1-C2-C4-C5 32°; C5-C6-C7-C8 26°; C7-C8-C9-C10 109°; C8-C9-C10-C11 96° | 1.84
4: H16-N1-C2-O3 -161°; N1-C2-C4-C5 34°; C5-C6-C7-C8 27°; C7-C8-C9-C10 112°; C8-C9-C10-C11 95° | 1.85
5: H16-N1-C2-O3 -11°; N1-C2-C4-C5 37°; C5-C6-C7-C8 28°; C7-C8-C9-C10 -120°; C8-C9-C10-C11 68° | 3.09

## NC(=O)[C@@H]1C[C@H]1/C=C/Cc1ccccc1

1: H16-N1-C2-O3 7°; N1-C2-C4-C5 -151°; C5-C6-C7-C8 -149°; C7-C8-C9-C10 119°; C8-C9-C10-C11 -56° | 0.00
2: H16-N1-C2-O3 -1°; N1-C2-C4-C5 -149°; C5-C6-C7-C8 -151°; C7-C8-C9-C10 118°; C8-C9-C10-C11 104° | 0.13
3: H16-N1-C2-O3 7°; N1-C2-C4-C5 -150°; C5-C6-C7-C8 -24°; C7-C8-C9-C10 -1°; C8-C9-C10-C11 87° | 0.75
4: H16-N1-C2-O3 -170°; N1-C2-C4-C5 -148°; C5-C6-C7-C8 -22°; C7-C8-C9-C10 118°; C8-C9-C10-C11 -58° | 0.81
5: H16-N1-C2-O3 8°; N1-C2-C4-C5 -149°; C5-C6-C7-C8 88°; C7-C8-C9-C10 -120°; C8-C9-C10-C11 63° | 1.17